**Bonds broken and formed (computed, gas phase, 298.15 K, bond dissociation enthalpies in kJ/mol, from a machine-learned potential, ±2 kJ/mol)**

C=COCc1cccs1 + Cl → ClCc1cccs1 + C=CO; broken C-O in C=COCc1cccs1 204.5, Cl-H in Cl 431.1; formed C-Cl in ClCc1cccs1 285.8, O-H in C=CO 357.9; ΔH 635.6 - 643.7 = -8.1 kJ/mol

CC#CCOC=CN + O → CC#CCO + NC=CO; broken C-O in CC#CCOC=CN 146.8, O-H in O 496.4; formed C-O in CC#CCO 337.3, O-H in NC=CO 293.1; ΔH 643.2 - 630.4 = 12.8 kJ/mol